# Dissociation curves, calculated (isolated molecules, molecules kept rigid in the shapes that they have in contact, zero with the same shapes far apart, machine-learned potential, ±0.1 kcal/mol)

## CCO and O=C=O, O···C

distance (Å): interaction energy (kcal/mol)
- 2.32: -1.0
- 2.52: -3.3
- 2.72: -3.8
- 2.92: -3.6
- 3.12: -3.0
- 3.42: -2.2
- 3.72: -1.6
- 4.22: -0.9
- 4.72: -0.5
- 5.72: -0.2
- 6.72: -0.1
- 8.72: 0.0

## O=C1NC[C@@H]1Cl and ClC(Cl)Cl, H···Cl

- 2.29: -3.8
- 2.49: -6.5
- 2.69: -7.1
- 2.89: -6.7
- 3.09: -6.0
- 3.39: -4.7
- 3.69: -3.6
- 4.19: -2.3
- 4.69: -1.5
- 5.69: -0.7
- 6.69: -0.4
- 8.69: -0.1

## CC[C@@H](N)Br and c1ccncc1, Br···H

- 2.51: -4.3
- 2.71: -7.5
- 2.91: -8.2
- 3.11: -7.8
- 3.31: -6.9
- 3.61: -5.4
- 3.91: -4.1
- 4.41: -2.5
- 4.91: -1.6
- 5.91: -0.7
- 6.91: -0.4
- 8.91: -0.1